Bond lengths and angles of CC(=O)[C@@H](c1cc(C(F)F)[nH]n1)N(C)C, calculated (isolated molecules, atoms numbered as in the SMILES, hydrogens last):

bond	length (Å)
C1-C2	1.503
C2=O3	1.211
C2-C4	1.529
C4-C5	1.500
C5:C6	1.413
C6:C7	1.374
C7-C8	1.481
C8-F9	1.362
C8-F10	1.362
C7:N11	1.352
N11:N12	1.339
C4-N13	1.471
N13-C14	1.456
N13-C15	1.455
N12:C5	1.335

angle	value (degrees)
C1-C2-O3	122.5
C1-C2-C4	115.1
O3-C2-C4	122.3
C2-C4-C5	114.3
C2-C4-N13	106.2
C5-C4-N13	115.5
C4-C5-C6	130.7
C4-C5-N12	118.2
C6-C5-N12	111.0
C5-C6-C7	104.6
C6-C7-C8	130.9
C6-C7-N11	106.8
C8-C7-N11	122.3
C7-C8-F9	110.2